## Computed electron affinities of radicals (isolated molecules, 298.15 K, ±2 kJ/mol)

radical: anion | electron affinity (kJ/mol)
O=[N+]([O-])CC=C[S]: O=[N+]([O-])CC=C[S-] | 271
O=C([CH]C1CC1)NCO: O=C([CH-]C1CC1)NCO | 162
O=C(CC1CC1)[N]CO: O=C(CC1CC1)[N-]CO | 294
[O]CNC(=O)CC1CC1: O=C(CC1CC1)NC[O-] | 252
[C]#CC1CN(N)CCO1: [C-]#CC1CN(N)CCO1 | 323
C#CC1CN([NH])CCO1: C#CC1CN([NH-])CCO1 | 46
CC(C)CC([O])=CCl: CC(C)CC([O-])=CCl | 205